**Reaction enthalpies from bond strengths, calculated (isolated molecules, 298.15 K, bond dissociation enthalpies in kJ/mol, machine-learned potential, ±2 kJ/mol)**

NCc1ccnc(C(N)=O)c1 + chloromethane, CCl → CC(=O)c1cc(CN)ccn1 + NCl; broken C-N in NCc1ccnc(C(N)=O)c1 439.5, C-Cl in chloromethane, CCl 349.7; formed C-C in CC(=O)c1cc(CN)ccn1 370.5, N-Cl in NCl 256.4; ΔH 789.2 - 626.9 = 162.3 kJ/mol

NCc1ccnc(F)c1 + hydrogen, [H][H] → Cc1ccnc(F)c1 + ammonia, N; broken C-N in NCc1ccnc(F)c1 311.6, H-H in hydrogen, [H][H] 435.4; formed C-H in Cc1ccnc(F)c1 381.5, N-H in ammonia, N 448.6; ΔH 747.0 - 830.1 = -83.1 kJ/mol

Nc1cc(C2CC2)ccn1 + chlorine, ClCl → Nc1cc(C2CC2)cc(Cl)n1 + hydrogen chloride, Cl; broken C-H in Nc1cc(C2CC2)ccn1 449.1, Cl-Cl in chlorine, ClCl 242.0; formed C-Cl in Nc1cc(C2CC2)cc(Cl)n1 392.3, H-Cl in hydrogen chloride, Cl 431.1; ΔH 691.1 - 823.4 = -132.3 kJ/mol

Nc1cc(F)ccn1 + water, O → Oc1cc(F)ccn1 + ammonia, N; broken C-N in Nc1cc(F)ccn1 443.0, O-H in water, O 496.4; formed C-O in Oc1cc(F)ccn1 483.1, N-H in ammonia, N 448.6; ΔH 939.4 - 931.7 = 7.7 kJ/mol

Nc1cc(S)ccn1 + hydrogen, [H][H] → Sc1ccncc1 + ammonia, N; broken C-N in Nc1cc(S)ccn1 440.4, H-H in hydrogen, [H][H] 435.4; formed C-H in Sc1ccncc1 448.7, N-H in ammonia, N 448.6; ΔH 875.8 - 897.3 = -21.5 kJ/mol